Computed bond dissociation enthalpy by substituent (isolated molecules, 298.15 K, from a machine-learned potential, ±0.02 eV)

substituent	molecule	product	bond dissociation enthalpy (eV)
vinyl	C=CCN(C=O)CC(C)(C)C	C=C[CH]N(C=O)CC(C)(C)C + [H]	3.538
methoxycarbonyl	COC(=O)CN(C=O)CC(C)(C)C	COC(=O)[CH]N(C=O)CC(C)(C)C + [H]	3.770
H	CN(C=O)CC(C)(C)C	[CH2]N(C=O)CC(C)(C)C + [H]	4.023
chloromethyl	CC(C)(C)CN(C=O)CCCl	CC(C)(C)CN([CH]CCl)C=O + [H]	4.044
cyanomethyl	CC(C)(C)CN(C=O)CCC#N	CC(C)(C)CN([CH]CC#N)C=O + [H]	4.151

substituent	molecule	product	bond dissociation enthalpy (eV)
vinyl	C=CCN(C)C(=O)CCl	[CH2]C=C + C[N]C(=O)CCl	3.289
dimethylamino	CN(C)CN(C)C(=O)CCl	[CH2]N(C)C + C[N]C(=O)CCl	3.657
H	CN(C)C(=O)CCl	[CH3] + C[N]C(=O)CCl	3.846
isopropyl	CC(C)CN(C)C(=O)CCl	[CH2]C(C)C + C[N]C(=O)CCl	3.942
fluoro	CN(CF)C(=O)CCl	C[N]C(=O)CCl + [CH2]F	4.141